Vibrations (computed, gas phase, harmonic):

**CN(C)[C@@H]1CO[C@@H]2OCOC[C@@H]2[C@H]1C(N)=O, C10H18N2O4**

Frequencies (harmonic, cm-1): 50, 62, 83, 93, 158, 181, 201, 224, 243, 265, 280, 289, 312, 324, 395, 421, 427, 437, 470, 486, 502, 530, 551, 594, 620, 684, 721, 749, 770, 857, 890, 904, 922, 968, 981, 1007, 1024, 1053, 1071, 1079, 1087, 1113, 1122, 1127, 1142, 1171, 1180, 1194, 1205, 1212, 1235, 1247, 1269, 1279, 1308, 1314, 1324, 1338, 1359, 1360, 1379, 1391, 1393, 1404, 1418, 1436, 1441, 1450, 1476, 1491, 1505, 1510, 1512, 1519, 1526, 1530, 1618, 1749, 2958, 2977, 2988, 2996, 3021, 3029, 3056, 3067, 3076, 3077, 3082, 3122, 3124, 3131, 3152, 3162, 3435, 3663
Zero-point energy: 773.5 kJ/mol
Entropy at 298.15 K (vibrations below 60 cm^-1 counted as 60): 500.7 J/(mol K)
Rotational constants (GHz): 0.743, 0.475, 0.360

**CN(C)[C@@H]1CO[C@H]2OCOC[C@@H]2[C@@H]1C(N)=O, C10H18N2O4**

Frequencies (harmonic, cm-1): 33, 78, 85, 100, 170, 176, 186, 225, 244, 255, 265, 328, 330, 351, 390, 395, 411, 433, 458, 479, 507, 522, 557, 568, 600, 658, 695, 772, 784, 842, 900, 914, 921, 967, 1020, 1037, 1059, 1066, 1081, 1085, 1097, 1104, 1123, 1128, 1152, 1159, 1175, 1193, 1200, 1222, 1242, 1265, 1271, 1278, 1293, 1306, 1334, 1336, 1346, 1354, 1366, 1386, 1407, 1413, 1430, 1436, 1444, 1448, 1478, 1499, 1507, 1511, 1515, 1518, 1528, 1528, 1622, 1745, 2941, 2965, 2965, 2969, 2973, 2995, 3041, 3048, 3068, 3097, 3100, 3127, 3136, 3140, 3152, 3160, 3414, 3666
Zero-point energy: 773.1 kJ/mol
Entropy at 298.15 K (vibrations below 60 cm^-1 counted as 60): 498.4 J/(mol K)
Rotational constants (GHz): 0.943, 0.385, 0.334

**CN(C)[C@@H]1COC[C@@H](N)C1, C7H16N2O**

Frequencies (harmonic, cm-1): 49, 101, 152, 201, 235, 243, 274, 295, 327, 352, 414, 431, 454, 489, 506, 534, 718, 833, 877, 898, 906, 930, 954, 990, 1038, 1064, 1066, 1095, 1122, 1129, 1145, 1166, 1178, 1216, 1241, 1258, 1300, 1307, 1320, 1325, 1356, 1366, 1387, 1403, 1424, 1426, 1443, 1474, 1486, 1496, 1500, 1507, 1508, 1516, 1525, 1665, 2908, 2938, 2945, 2982, 2987, 3034, 3055, 3092, 3095, 3096, 3118, 3126, 3142, 3147, 3490, 3573
Zero-point energy: 624.1 kJ/mol
Entropy at 298.15 K (vibrations below 60 cm^-1 counted as 60): 413.9 J/(mol K)
Rotational constants (GHz): 2.303, 0.926, 0.754

**CN(C)[C@@H]1COC[C@@]2(O)SCC[C@]2(C)C1, C11H21NO2S**

Frequencies (harmonic, cm-1): 51, 94, 121, 161, 200, 201, 219, 256, 264, 267, 276, 303, 315, 337, 348, 375, 390, 395, 450, 470, 480, 495, 533, 539, 567, 686, 711, 720, 776, 784, 839, 851, 885, 915, 922, 954, 970, 986, 1002, 1006, 1017, 1058, 1068, 1087, 1116, 1126, 1129, 1145, 1161, 1186, 1195, 1209, 1227, 1234, 1258, 1281, 1289, 1308, 1323, 1337, 1354, 1359, 1379, 1388, 1395, 1412, 1415, 1442, 1473, 1478, 1482, 1488, 1491, 1493, 1499, 1505, 1511, 1516, 1520, 1525, 1540, 2911, 2956, 2963, 3037, 3042, 3043, 3045, 3050, 3068, 3099, 3102, 3103, 3104, 3113, 3116, 3117, 3128, 3138, 3151, 3161, 3342
Zero-point energy: 839.3 kJ/mol
Entropy at 298.15 K (vibrations below 60 cm^-1 counted as 60): 490.2 J/(mol K)
Rotational constants (GHz): 0.969, 0.429, 0.402

**CN(C)[C@@H]1COCN[C@H]1[N+](=O)[O-], C6H13N3O3**

Frequencies (harmonic, cm-1): 68, 90, 106, 146, 159, 227, 247, 263, 292, 294, 315, 366, 410, 434, 496, 506, 532, 629, 728, 776, 838, 884, 921, 955, 975, 1034, 1066, 1075, 1103, 1114, 1129, 1139, 1168, 1191, 1207, 1234, 1249, 1308, 1322, 1332, 1352, 1359, 1376, 1406, 1413, 1425, 1452, 1479, 1490, 1492, 1502, 1506, 1514, 1522, 1537, 1618, 2986, 2990, 2998, 3012, 3062, 3080, 3084, 3115, 3125, 3126, 3138, 3150, 3509
Zero-point energy: 557.1 kJ/mol
Entropy at 298.15 K (vibrations below 60 cm^-1 counted as 60): 440.4 J/(mol K)
Rotational constants (GHz): 1.201, 0.909, 0.634

**CN(C)[C@@H]1CS[C@H](C(=O)O)C[C@@H]1CN, C9H18N2O2S**

Frequencies (harmonic, cm-1): 26, 50, 61, 94, 125, 134, 174, 192, 234, 249, 254, 265, 288, 299, 326, 340, 361, 388, 439, 490, 536, 559, 573, 642, 658, 679, 694, 781, 816, 837, 871, 878, 903, 956, 995, 1032, 1056, 1063, 1077, 1085, 1120, 1126, 1142, 1158, 1171, 1182, 1189, 1233, 1250, 1262, 1277, 1296, 1321, 1323, 1346, 1378, 1382, 1402, 1411, 1419, 1428, 1446, 1456, 1475, 1481, 1491, 1496, 1506, 1510, 1527, 1651, 1815, 2951, 2971, 2992, 3004, 3030, 3032, 3039, 3047, 3065, 3076, 3092, 3100, 3113, 3114, 3160, 3496, 3587, 3770
Zero-point energy: 728.5 kJ/mol
Entropy at 298.15 K (vibrations below 60 cm^-1 counted as 60): 514.6 J/(mol K)
Rotational constants (GHz): 0.988, 0.403, 0.341